# Tautomeric equilibria (computed, isolated molecules, 298.15 K, ±0.3 to 0.7 kcal/mol)

| tautomer A | tautomer B | ΔH (A to B) (kcal/mol) | ΔG (A to B) (kcal/mol) |
| --- | --- | --- | --- |
| NCCNS(=O)(=O)c1cccc(S)c1 | NCCNS(=O)(=O)C1=CC=CC(=S)C1 | 23.5 | 23.7 |
| CCc1nccc(CO)n1 | CC=C1N=CC=C(CO)N1 | 24.7 | 24.1 |
| CCc1nccc(CO)n1 | CC=C1N=C(CO)C=CN1 | 20.8 | 20.5 |
| C=CC(N)NC=CCc1ccccc1 | C=CC(N)N=CCCc1ccccc1 | -3.0 | -3.2 |
| C#CCN=CC=CO | C#CCNC=CC=O | -1.2 | -2.8 |
| C#CCN=CC=CO | C#CCN=CCC=O | 4.5 | 3.3 |
| Oc1cc(C(F)F)ccn1 | O=c1cc(C(F)F)cc[nH]1 | 0.2 | -0.1 |
| CC(=O)OC=CC=CC(C)C | C=C(O)OC=CC=CC(C)C | 28.3 | 28.9 |
| O=C(CF)CBr | OC(=CF)CBr | 7.6 | 8.0 |
| O=C(CF)CBr | OC(=CBr)CF | 6.2 | 6.7 |
| CC(=O)OC1CC(=O)N(Cc2ccccc2)C1 | CC(=O)OC1C=C(O)N(Cc2ccccc2)C1 | 26.6 | 26.4 |
| CC(=O)OC1CC(=O)N(Cc2ccccc2)C1 | C=C(O)OC1CC(=O)N(Cc2ccccc2)C1 | 26.6 | 26.7 |
| CC(=O)OC1CC(=O)N(Cc2ccccc2)C1 | C=C(O)OC1C=C(O)N(Cc2ccccc2)C1 | 52.9 | 53.0 |
| CCCC(=O)C=CCC(C)=O | C=C(O)CC=CC(O)=CCC | 21.5 | 23.5 |
| CCCC(=O)C=CCC(C)=O | CCCC(=O)CC=CC(C)=O | -0.4 | 0.2 |
| CCCC(=O)C=CCC(C)=O | CCC=C(O)CC=CC(C)=O | 10.5 | 11.0 |
| CCCC(=O)C=CCC(C)=O | CCCC(=O)C=CC=C(C)O | 3.9 | 4.9 |
| CC#CC1CCC1[N+](=O)[O-] | CC#CC1CCC1=[N+]([O-])O | 15.8 | 15.2 |
| CCOC(=O)CC(=O)OC | CCOC(=O)C=C(O)OC | 14.5 | 15.4 |
| CCOC(=O)CC(=O)OC | CCOC(O)=CC(=O)OC | 8.5 | 9.4 |
| O=C(O)CC(=O)CCC(=O)OC(F)(F)F | O=C(O)CC(O)=CCC(=O)OC(F)(F)F | 8.8 | 9.1 |
| O=C(O)CC(=O)CCC(=O)OC(F)(F)F | O=C(C=C(O)O)CCC(=O)OC(F)(F)F | 5.7 | 6.2 |
| O=C(O)CC(=O)CCC(=O)OC(F)(F)F | O=C(O)CC(O)=CC=C(O)OC(F)(F)F | 28.2 | 28.8 |
| O=C(O)CC(=O)CCC(=O)OC(F)(F)F | O=C(O)CC(=O)CC=C(O)OC(F)(F)F | 21.7 | 22.2 |